## Bonds broken and formed (computed, isolated molecules, 298.15 K, bond dissociation enthalpies in kcal/mol, from a machine-learned potential, ±0.5 kcal/mol)

C=Cc1cccc(C(N)=O)c1Cl + hydrogen ([H][H]) -> ethylene (C=C) + NC(=O)c1ccccc1Cl: ΔH -4.6 kcal/mol
  broken: C-C in C=Cc1cccc(C(N)=O)c1Cl 116.1, H-H in hydrogen ([H][H]) 104.1
  formed: C-H in ethylene (C=C) 110.5, C-H in NC(=O)c1ccccc1Cl 114.3